# Heats of reaction (calculated, isolated molecules, 298.15 K, machine-learned potential, ±0.6 kcal/mol)

reaction                                                         type                                                   heat of reaction (kcal/mol)
CNCC1(F)CS1 + OO = CNCC1(F)CS1=O + O                             oxidation of the sulfur atom with hydrogen peroxide    -45.9
CNCC1(F)CS1 + C = CC1(F)CS1 + CNC                                exchange of groups with methane                        4.8
CNCC1(F)CS1 + ClCl = CNC(Cl)C1(F)CS1 + Cl                        chlorination of a saturated carbon                     -33.4
CNCC1(F)CS1 + ClCl = FC1(CNCCl)CS1 + Cl                          chlorination of a saturated carbon                     -33.1
CCC(O)C[N+](=O)[O-] = CCC(=O)C[N+](=O)[O-] + [H][H]              loss of hydrogen from the alcohol                      18.7
CCC(O)C[N+](=O)[O-] + C = CCC + O=[N+]([O-])CCO                  exchange of groups with methane                        6.9
CCC(O)C[N+](=O)[O-] = CC=CC[N+](=O)[O-] + O                      loss of water                                          11.7
CCC(O)C[N+](=O)[O-] = CCC=C[N+](=O)[O-] + O                      loss of water                                          12.1
CCC(O)C[N+](=O)[O-] + 3 [H][H] = CCC(O)CN + 2 O                  reduction of the nitro group with hydrogen             -104.2
CCC(O)C[N+](=O)[O-] + ClCl = CCC(O)(Cl)C[N+](=O)[O-] + Cl        chlorination of a saturated carbon                     -33.0
CCC(O)C[N+](=O)[O-] + C = CCCO + CC[N+](=O)[O-]                  exchange of groups with methane                        7.7
CCC(O)C[N+](=O)[O-] + ClCl = O=[N+]([O-])CC(O)CCCl + Cl          chlorination of a saturated carbon                     -28.7
CSCC(C)(C)C=O + CN = CN=CC(C)(C)CSC + O                          imine formation with methylamine                       -4.9
CSCC(C)(C)C=O + OO = CS(=O)CC(C)(C)C=O + O                       oxidation of the sulfur atom with hydrogen peroxide    -52.8
CSCC(C)(C)C=O + O = CSCC(C)(C)C(O)O                              hydration of the carbonyl group                        -8.7
CSCC(C)(C)C=O + OO = CSCC(C)(C)C(=O)O + O                        oxidation of the C(=O)-H group with hydrogen peroxide  -87.9
CSCC(C)(C)C=O + CO = COC(O)C(C)(C)CSC                            addition of methanol to the carbonyl group             -13.8
CSCC(C)(C)C=O + ClCl = CC(C)(C=O)CSCCl + Cl                      chlorination of a saturated carbon                     -27.7
CSCC(C)(C)C=O + NO = CSCC(C)(C)C=NO + O                          oxime formation                                        -12.2
CSCC(C)(C)C=O + [H][H] = CSCC(C)(C)CO                            hydrogenation of the C=O bond                          -18.6
CC(C)C1COC1=O + ClCl = CC(C)(Cl)C1COC1=O + Cl                    chlorination of a saturated carbon                     -32.5
CC(C)C1COC1=O + C = CC1COC1=O + CCC                              exchange of groups with methane                        5.0
CC(C)C1COC1=O + ClCl = CC(C)C1C(=O)OC1Cl + Cl                    chlorination of a saturated carbon                     -30.3
COC(C)(C)CCl + ClCl = CC(C)(CCl)OCCl + Cl                        chlorination of a saturated carbon                     -31.3
COC(C)(C)CCl + O = COC(C)(C)CO + Cl                              exchange of chlorine for hydroxyl                      4.2
COC(C)(C)CCl + C = CCl + COC(C)(C)C                              exchange of groups with methane                        4.0
COC(C)(C)CCl + C = CCCl + COC(C)C                                exchange of groups with methane                        4.5
COC(C)(C)CCl + ClCl = COC(C)(C)C(Cl)Cl + Cl                      chlorination of a saturated carbon                     -25.6
CC(C)c1cocc1S + O[N+](=O)[O-] = CC(C)c1c(S)coc1[N+](=O)[O-] + O  nitration of the aromatic ring with nitric acid        -24.0
CC(C)c1cocc1S + ClCl = CC(CCl)c1cocc1S + Cl                      chlorination of a saturated carbon                     -29.4
CC(C)c1cocc1S + ClCl = CC(C)c1c(S)coc1Cl + Cl                    chlorination of the aromatic ring                      -26.2
CC(C)c1cocc1S + ClCl = CC(C)c1coc(Cl)c1S + Cl                    chlorination of the aromatic ring                      -26.9
CC(C)c1cocc1S + O[N+](=O)[O-] = CC(C)c1coc([N+](=O)[O-])c1S + O  nitration of the aromatic ring with nitric acid        -27.6
CC(C)c1cocc1S + ClCl = CC(C)(Cl)c1cocc1S + Cl                    chlorination of a saturated carbon                     -32.6
CC(C)c1cocc1S + C = CCC + Cc1cocc1S                              exchange of groups with methane                        4.4
CC(C)C1CCCNC1 + ClCl = CC(C)C1CNCCC1Cl + Cl                      chlorination of a saturated carbon                     -30.5
CC(C)C1CCCNC1 + ClCl = CC(C)C1CNCC(Cl)C1 + Cl                    chlorination of a saturated carbon                     -31.8
CC(C)C1CCCNC1 + C = CC + CCC1CCCNC1                              exchange of groups with methane                        3.1
C1CCOC1 + ClCl = ClC1CCOC1 + Cl                                  chlorination of a saturated carbon                     -30.4
C1CCOC1 + ClCl = ClC1CCCO1 + Cl                                  chlorination of a saturated carbon                     -35.8